Computed tautomeric equilibria (gas phase, 298.15 K, ±0.02 eV):

tautomer A                tautomer B                ΔH (A to B) (eV)  ΔG (A to B) (eV)
CC(O)=COC(O)C(=O)C#N      CC(=O)COC(=O)C(O)C#N      -1.124            -1.144
CC(=O)COC(O)C(=O)C#N      CC(=O)COC(=O)C(O)C#N      -0.792            -0.781
CC(O)=COC(O)=C(O)C#N      CC(=O)COC(=O)C(O)C#N      -1.222            -1.233
C=C(O)COC(O)=C(O)C#N      CC(=O)COC(=O)C(O)C#N      -1.328            -1.364
CC(=O)COC(=O)C(=O)C(O)O   CC(=O)COC(=O)C(O)C(=O)O   -0.865            -0.842
CC(O)=COC(=O)C(O)C(=O)O   CC(=O)COC(=O)C(O)C(=O)O   -0.288            -0.327
CC(O)=COC(=O)C(O)=C(O)O   CC(=O)COC(=O)C(O)C(=O)O   -0.908            -0.923
C=C(O)COC(=O)C(=O)C(O)O   CC(=O)COC(=O)C(O)C(=O)O   -1.311            -1.319
C=C(O)COC(=O)C(O)=C(C)O   CC(=O)COC(=O)C(O)C(C)=O   -0.512            -0.558
CC(=O)COC(=O)C(O)=C(C)O   CC(=O)COC(=O)C(O)C(C)=O   -0.142            -0.145
C=C(O)COC(=O)C(=O)C(C)O   CC(=O)COC(=O)C(O)C(C)=O   -0.797            -0.825
CC(=O)COC(O)C(=O)C(C)=O   CC(=O)COC(=O)C(O)C(C)=O   -0.806            -0.799
CC(O)=COC(O)C(O)=C1CC1    CC(=O)COC(=O)C(O)C1CC1    -1.838            -1.854
C=C(O)COC(O)=C(O)C1CC1    CC(=O)COC(=O)C(O)C1CC1    -1.582            -1.602
C=C(O)COC(O)C(=O)C1CC1    CC(=O)COC(=O)C(O)C1CC1    -0.900            -0.949
CC(=O)COC(O)=C(O)C1CC1    CC(=O)COC(=O)C(O)C1CC1    -1.115            -1.118
C=C(O)COC(=O)C(O)Cl       CC(=O)COC(=O)C(O)Cl       -0.466            -0.513
CC(=O)COC(O)=C(O)Cl       CC(=O)COC(=O)C(O)Cl       -1.174            -1.189
C=C(O)COC(O)=C(O)Cl       CC(=O)COC(=O)C(O)Cl       -1.712            -1.743
CC(O)=COC(=O)C(O)Cl       CC(=O)COC(=O)C(O)Cl       -0.385            -0.401
CC(=O)COC(O)=C(O)N(C)C    CC(=O)COC(=O)C(O)N(C)C    -1.102            -1.095
C=C(O)COC(O)=C(O)N(C)C    CC(=O)COC(=O)C(O)N(C)C    -1.524            -1.551
CC(=O)COC(O)C(=O)N(C)C    CC(=O)COC(=O)C(O)N(C)C    0.193             0.209
CC(O)=COC(=O)C(O)N(C)C    CC(=O)COC(=O)C(O)N(C)C    -0.450            -0.490
C=C(O)OC(O)C(=O)OCC(C)=O  CC(=O)COC(=O)C(O)OC(C)=O  -1.134            -1.153
CC(=O)OC(O)C(=O)OC=C(C)O  CC(=O)COC(=O)C(O)OC(C)=O  -0.359            -0.357
C=C(O)OC(O)=C(O)OC=C(C)O  CC(=O)COC(=O)C(O)OC(C)=O  -2.955            -2.957
C=C(O)OC(O)=C(O)OCC(C)=O  CC(=O)COC(=O)C(O)OC(C)=O  -2.283            -2.297
CC(O)=COC(O)=C(O)S        CC(=O)COC(=O)C(O)S        -1.485            -1.507
CC(=O)COC(O)=C(O)S        CC(=O)COC(=O)C(O)S        -1.029            -1.055
C=C(O)COC(O)=C(O)S        CC(=O)COC(=O)C(O)S        -1.511            -1.552
CC(O)=COC(=O)C(O)S        CC(=O)COC(=O)C(O)S        -0.529            -0.545